Calculated bonds broken and formed (gas phase, 298.15 K, bond dissociation enthalpies in kJ/mol, machine-learned potential, ±2 kJ/mol)

CSC1CC(C(=O)O)OC1=O + hydrogen ([H][H]) -> methane (C) + O=C1OC(C(=O)O)CC1S
Broken: C-S in CSC1CC(C(=O)O)OC1=O 322, H-H in hydrogen ([H][H]) 435
Formed: C-H in methane (C) 438, S-H in O=C1OC(C(=O)O)CC1S 374
ΔH = 757 - 812 = -55 kJ/mol

CSC1CC(C(C)(C)C)C(=O)O1 + water (O) -> CSC1CC(O)C(=O)O1 + isobutane (CC(C)C)
Broken: C-C in CSC1CC(C(C)(C)C)C(=O)O1 342, O-H in water (O) 496
Formed: C-O in CSC1CC(O)C(=O)O1 375, C-H in isobutane (CC(C)C) 405
ΔH = 838 - 780 = 58 kJ/mol